Heats of reaction, computed (gas phase, 298.15 K, ±0.03 eV)

reaction: type; ΔH (eV); ΔG (eV)
- COCCN(C)C=CCCl + chlorine, ClCl -> COCCN(C=CCCl)CCl + hydrogen chloride, Cl: chlorination of a saturated carbon; -1.347; -1.335
- COCCN(C)C=CCCl + water, O -> COCCN(C)CC(O)CCl: addition of water to the C=C bond; -0.231; 0.301
- COCCN(C)C=CCCl + 1,3-butadiene, C=CC=C -> COCCN(C)C1CC=CCC1CCl: Diels-Alder reaction with 1,3-butadiene; -1.417; -0.748
- COCCN(C)C=CCCl + bromine, BrBr -> COCCN(C)C(Br)C(Br)CCl: addition of bromine to the C=C bond; -1.051; -0.535
- COCCN(C)C=CCCl + hydrogen, [H][H] -> COCCN(C)CCCCl: hydrogenation of the C=C bond; -0.996; -0.598
- COCCN(C)C=CCCl + methane, C -> C=CN(C)CCOC + chloroethane, CCCl: exchange of groups with methane; 0.193; 0.108
- COCCN(C)C=CCCl + water, O -> COCCN(C)C=CCO + hydrogen chloride, Cl: exchange of chlorine for hydroxyl; 0.312; 0.321
- COCCN(C)C=CCCl + methane, C -> CCOC + CN(C)C=CCCl: exchange of groups with methane; 0.175; 0.067
- COCN(C)C=CC(N)=O + hydrogen chloride, Cl -> COCN(C)C(Cl)CC(N)=O: addition of hydrogen chloride to the C=C bond; -0.377; 0.077
- COCN(C)C=CC(N)=O + hydrogen, [H][H] -> COCN(C)CCC(N)=O: hydrogenation of the C=C bond; -0.848; -0.453
- COCN(C)C=CC(N)=O + water, O -> COCN(C)C=CC(=O)O + ammonia, N: hydrolysis of the C(=O)-N bond; -0.021; -0.012
- COCN(C)C=CC(N)=O + water, O -> COCN(C)CC(O)C(N)=O: addition of water to the C=C bond; -0.140; 0.386
- COCN(C)C=CC(N)=O + chlorine, ClCl -> COC(Cl)N(C)C=CC(N)=O + hydrogen chloride, Cl: chlorination of a saturated carbon; -1.366; -1.344
- COCN(C)C=CC(N)=O + methane, C -> CC=CN(C)COC + formamide, NC=O: exchange of groups with methane; 0.618; 0.515
- COCN(C)C=CC(N)=O + hydrogen bromide, Br -> COCN(C)C(Br)CC(N)=O: addition of hydrogen bromide to the C=C bond; -0.549; -0.039
- COCN(C)C=CC(N)=O + 1,3-butadiene, C=CC=C -> COCN(C)C1CC=CCC1C(N)=O: Diels-Alder reaction with 1,3-butadiene; -1.263; -0.571